## Bond dissociation enthalpy by substituent (calculated, isolated molecules, 298.15 K, machine-learned potential, ±0.5 kcal/mol)

substituent: molecule; product; bond dissociation enthalpy (kcal/mol)
dimethylamino: COc1nc(N(C)C)c[nH]1; COC1=NC(N(C)C)=C[N]1 + [H]; 74.9
amino: COc1nc(N)c[nH]1; COC1=NC(N)=C[N]1 + [H]; 76.0
methoxy: COc1c[nH]c(OC)n1; COC1=C[N]C(OC)=N1 + [H]; 76.9
hydroxy: COc1nc(O)c[nH]1; COC1=NC(O)=C[N]1 + [H]; 79.0
methylthio: COc1nc(SC)c[nH]1; COC1=NC(SC)=C[N]1 + [H]; 79.9
acetamido: COc1nc(NC(C)=O)c[nH]1; COC1=NC(NC(C)=O)=C[N]1 + [H]; 81.9
mercapto: COc1nc(S)c[nH]1; COC1=NC(S)=C[N]1 + [H]; 81.9
phenyl: COc1nc(-c2ccccc2)c[nH]1; COC1=NC(c2ccccc2)=C[N]1 + [H]; 82.9
cyclopropyl: COc1nc(C2CC2)c[nH]1; COC1=NC(C2CC2)=C[N]1 + [H]; 83.3
vinyl: C=Cc1c[nH]c(OC)n1; C=CC1=C[N]C(OC)=N1 + [H]; 83.4
fluoro: COc1nc(F)c[nH]1; COC1=NC(F)=C[N]1 + [H]; 83.6
acetoxy: COc1nc(OC(C)=O)c[nH]1; COC1=NC(OC(C)=O)=C[N]1 + [H]; 84.4
chloro: COc1nc(Cl)c[nH]1; COC1=NC(Cl)=C[N]1 + [H]; 84.6
bromo: COc1nc(Br)c[nH]1; COC1=NC(Br)=C[N]1 + [H]; 84.8
ethynyl: C#Cc1c[nH]c(OC)n1; C#CC1=C[N]C(OC)=N1 + [H]; 85.2
methyl: COc1nc(C)c[nH]1; COC1=NC(C)=C[N]1 + [H]; 85.3
ethyl: CCc1c[nH]c(OC)n1; CCC1=C[N]C(OC)=N1 + [H]; 85.5
hydroxymethyl: COc1nc(CO)c[nH]1; COC1=NC(CO)=C[N]1 + [H]; 85.7
isopropyl: COc1nc(C(C)C)c[nH]1; COC1=NC(C(C)C)=C[N]1 + [H]; 85.7
benzyl: COc1nc(Cc2ccccc2)c[nH]1; COC1=NC(Cc2ccccc2)=C[N]1 + [H]; 86.0
tert-butyl: COc1nc(C(C)(C)C)c[nH]1; COC1=NC(C(C)(C)C)=C[N]1 + [H]; 86.0
aminomethyl: COc1nc(CN)c[nH]1; COC1=NC(CN)=C[N]1 + [H]; 86.0
H: COc1ncc[nH]1; COC1=NC=C[N]1 + [H]; 87.3
carbamoyl: COc1nc(C(N)=O)c[nH]1; COC1=NC(C(N)=O)=C[N]1 + [H]; 88.4
acetyl: COc1nc(C(C)=O)c[nH]1; COC1=NC(C(C)=O)=C[N]1 + [H]; 88.6
formyl: COc1nc(C=O)c[nH]1; COC1=NC(C=O)=C[N]1 + [H]; 89.0
methoxycarbonyl: COC(=O)c1c[nH]c(OC)n1; COC(=O)C1=C[N]C(OC)=N1 + [H]; 89.2
cyano: COc1nc(C#N)c[nH]1; COC1=NC(C#N)=C[N]1 + [H]; 89.4
carboxy: COc1nc(C(=O)O)c[nH]1; COC1=NC(C(=O)O)=C[N]1 + [H]; 89.9
nitro: COc1nc([N+](=O)[O-])c[nH]1; COC1=NC([N+](=O)[O-])=C[N]1 + [H]; 90.7
methylsulfonyl: COc1nc(S(C)(=O)=O)c[nH]1; COC1=NC(S(C)(=O)=O)=C[N]1 + [H]; 90.9
trifluoromethyl: COc1nc(C(F)(F)F)c[nH]1; COC1=NC(C(F)(F)F)=C[N]1 + [H]; 91.0

dihydroxyboryl: COCC(Br)CB(O)O; COC[C](Br)CB(O)O + [H]; 95.1
4-aminophenyl: COCC(Br)Cc1ccc(N)cc1; COC[C](Br)Cc1ccc(N)cc1 + [H]; 97.7
H: COCC(C)Br; COC[C](C)Br + [H]; 97.9
carboxymethyl: COCC(Br)CCC(=O)O; COC[C](Br)CCC(=O)O + [H]; 98.2
2-hydroxyethyl: COCC(Br)CCCO; COC[C](Br)CCCO + [H]; 98.6
hydroxy: COCC(Br)CO; COC[C](Br)CO + [H]; 98.9
propynyl: CC#CCC(Br)COC; CC#CC[C](Br)COC + [H]; 99.3

dimethylamino: CN(C)c1cccc(O)n1; CN(C)c1[c]ccc(O)n1 + [H]; 113.1
phenyl: Oc1cccc(-c2ccccc2)n1; Oc1cc[c]c(-c2ccccc2)n1 + [H]; 113.4
tert-butyl: CC(C)(C)c1cccc(O)n1; CC(C)(C)c1[c]ccc(O)n1 + [H]; 113.4
cyclopropyl: Oc1cccc(C2CC2)n1; Oc1cc[c]c(C2CC2)n1 + [H]; 113.8
ethyl: CCc1cccc(O)n1; CCc1[c]ccc(O)n1 + [H]; 114.4
isopropyl: CC(C)c1cccc(O)n1; CC(C)c1[c]ccc(O)n1 + [H]; 114.4
aminomethyl: NCc1cccc(O)n1; NCc1[c]ccc(O)n1 + [H]; 114.5
benzyl: Oc1cccc(Cc2ccccc2)n1; Oc1cc[c]c(Cc2ccccc2)n1 + [H]; 114.5
vinyl: C=Cc1cccc(O)n1; C=Cc1[c]ccc(O)n1 + [H]; 114.6
H: 2-hydroxypyridine, Oc1ccccn1; Oc1cc[c]cn1 + [H]; 114.8
amino: Nc1cccc(O)n1; Nc1[c]ccc(O)n1 + [H]; 114.8
hydroxymethyl: OCc1cccc(O)n1; OCc1[c]ccc(O)n1 + [H]; 114.9
methylthio: CSc1cccc(O)n1; CSc1[c]ccc(O)n1 + [H]; 115.2
mercapto: Oc1cccc(S)n1; Oc1cc[c]c(S)n1 + [H]; 115.3
ethynyl: C#Cc1cccc(O)n1; C#Cc1[c]ccc(O)n1 + [H]; 115.5
acetamido: CC(=O)Nc1cccc(O)n1; CC(=O)Nc1[c]ccc(O)n1 + [H]; 115.6
trifluoromethyl: Oc1cccc(C(F)(F)F)n1; Oc1cc[c]c(C(F)(F)F)n1 + [H]; 115.9
bromo: Oc1cccc(Br)n1; Oc1cc[c]c(Br)n1 + [H]; 115.9
methoxycarbonyl: COC(=O)c1cccc(O)n1; COC(=O)c1[c]ccc(O)n1 + [H]; 116.1
chloro: Oc1cccc(Cl)n1; Oc1cc[c]c(Cl)n1 + [H]; 116.1
acetoxy: CC(=O)Oc1cccc(O)n1; CC(=O)Oc1[c]ccc(O)n1 + [H]; 116.1
cyano: N#Cc1cccc(O)n1; N#Cc1[c]ccc(O)n1 + [H]; 116.1
methoxy: COc1cccc(O)n1; COc1[c]ccc(O)n1 + [H]; 116.3
acetyl: CC(=O)c1cccc(O)n1; CC(=O)c1[c]ccc(O)n1 + [H]; 116.4
hydroxy: Oc1cccc(O)n1; Oc1[c]ccc(O)n1 + [H]; 116.5
formyl: O=Cc1cccc(O)n1; O=Cc1[c]ccc(O)n1 + [H]; 116.5
fluoro: Oc1cccc(F)n1; Oc1cc[c]c(F)n1 + [H]; 116.7
nitro: O=[N+]([O-])c1cccc(O)n1; O=[N+]([O-])c1[c]ccc(O)n1 + [H]; 116.8
carbamoyl: NC(=O)c1cccc(O)n1; NC(=O)c1[c]ccc(O)n1 + [H]; 116.9
carboxy: O=C(O)c1cccc(O)n1; O=C(O)c1[c]ccc(O)n1 + [H]; 117.2
methylsulfonyl: CS(=O)(=O)c1cccc(O)n1; CS(=O)(=O)c1[c]ccc(O)n1 + [H]; 117.3